## Enthalpies of homolysis (calculated, isolated molecules, 298.15 K, from a machine-learned potential, ±0.5 kcal/mol)

### C#CC(=O)C=CC(O)C(F)F

bond	radicals formed	enthalpy of homolysis (kcal/mol)
C-C	C#CC(=O)C=C[CH]O + F[CH]F	63.2
C-H	C#CC(=O)C=C[C](O)C(F)F + hydrogen atom, [H]	71.1
C-O	C#CC(=O)C=C[CH]C(F)F + hydroxyl radical, [OH]	81.3
C-C	C#C[C]=O + [CH]=CC(O)C(F)F	97.4
C-C	[CH]=CC(=O)C#C + O[CH]C(F)F	99.6
C-H	C#CC(=O)C=CC(O)[C](F)F + hydrogen atom, [H]	103.8
C-H	C#CC(=O)C=[C]C(O)C(F)F + hydrogen atom, [H]	109.9
O-H	C#CC(=O)C=CC([O])C(F)F + hydrogen atom, [H]	109.9
C-H	C#CC(=O)[C]=CC(O)C(F)F + hydrogen atom, [H]	112.2
C-C	[C]#C + O=[C]C=CC(O)C(F)F	115.7
C-F	C#CC(=O)C=CC(O)[CH]F + fluorine atom, [F]	121.4
C-H	[C]#CC(=O)C=CC(O)C(F)F + hydrogen atom, [H]	132.2

### C#CCC(=O)C=CC(N)O

bond	radicals formed	enthalpy of homolysis (kcal/mol)
C-H	C#CCC(=O)C=C[C](N)O + hydrogen atom, [H]	59.4
C-N	C#CCC(=O)C=C[CH]O + amino radical, [NH2]	60.0
C-C	C#C[CH2] + NC(O)C=C[C]=O	72.3
C-O	C#CCC(=O)C=C[CH]N + hydroxyl radical, [OH]	72.8
C-H	C#C[CH]C(=O)C=CC(N)O + hydrogen atom, [H]	83.5
C-C	[CH]=CC(=O)CC#C + N[CH]O	98.0
C-C	C#CC[C]=O + [CH]=CC(N)O	98.2
N-H	C#CCC(=O)C=CC([NH])O + hydrogen atom, [H]	102.6
O-H	C#CCC(=O)C=CC(N)[O] + hydrogen atom, [H]	107.0
C-H	C#CCC(=O)C=[C]C(N)O + hydrogen atom, [H]	108.3
C-H	C#CCC(=O)[C]=CC(N)O + hydrogen atom, [H]	109.5
C-C	[C]#C + [CH2]C(=O)C=CC(N)O	117.3
C-H	[C]#CCC(=O)C=CC(N)O + hydrogen atom, [H]	133.8

### C#CCC(O)C=CC(=O)F

bond	radicals formed	enthalpy of homolysis (kcal/mol)
C-C	C#C[CH2] + O=C(F)C=C[CH]O	52.2
C-H	C#CC[C](O)C=CC(=O)F + hydrogen atom, [H]	71.0
C-O	C#CC[CH]C=CC(=O)F + hydroxyl radical, [OH]	81.5
C-H	C#C[CH]C(O)C=CC(=O)F + hydrogen atom, [H]	91.2
C-C	C#CC[CH]O + [CH]=CC(=O)F	100.4
O-H	C#CCC([O])C=CC(=O)F + hydrogen atom, [H]	108.9
C-C	[CH]=CC(O)CC#C + O=[C]F	109.3
C-H	C#CCC(O)[C]=CC(=O)F + hydrogen atom, [H]	110.4
C-H	C#CCC(O)C=[C]C(=O)F + hydrogen atom, [H]	113.9
C-F	C#CCC(O)C=C[C]=O + fluorine atom, [F]	121.0
C-C	[C]#C + [CH2]C(O)C=CC(=O)F	126.8
C-H	[C]#CCC(O)C=CC(=O)F + hydrogen atom, [H]	133.5

### C#CCC(O)C=CC(=O)c1ccc(C#N)cc1

bond	radicals formed	enthalpy of homolysis (kcal/mol)
C-C	C#C[CH2] + N#Cc1ccc(C(=O)C=C[CH]O)cc1	48.6
C-H	C#CC[C](O)C=CC(=O)c1ccc(C#N)cc1 + hydrogen atom, [H]	67.1
C-O	C#CC[CH]C=CC(=O)c1ccc(C#N)cc1 + hydroxyl radical, [OH]	80.5
C-H	C#C[CH]C(O)C=CC(=O)c1ccc(C#N)cc1 + hydrogen atom, [H]	91.4
C-C	C#CCC(O)C=C[C]=O + N#Cc1cc[c]cc1	97.2
C-C	[CH]=CC(O)CC#C + N#Cc1ccc([C]=O)cc1	98.2
C-C	C#CC[CH]O + [CH]=CC(=O)c1ccc(C#N)cc1	100.2
C-H	C#CCC(O)C=[C]C(=O)c1ccc(C#N)cc1 + hydrogen atom, [H]	108.1
C-H	C#CCC(O)[C]=CC(=O)c1ccc(C#N)cc1 + hydrogen atom, [H]	108.8
O-H	C#CCC([O])C=CC(=O)c1ccc(C#N)cc1 + hydrogen atom, [H]	108.8
C-H	C#CCC(O)C=CC(=O)c1[c]cc(C#N)cc1 + hydrogen atom, [H]	112.1
C-H	C#CCC(O)C=CC(=O)c1c[c]c(C#N)cc1 + hydrogen atom, [H]	114.4
C-C	[C]#C + [CH2]C(O)C=CC(=O)c1ccc(C#N)cc1	126.9
C-C	C#CCC(O)C=CC(=O)c1cc[c]cc1 + [C]#N	133.0
C-H	[C]#CCC(O)C=CC(=O)c1ccc(C#N)cc1 + hydrogen atom, [H]	133.2

### C=C(C)C(=O)C=CCO

bond	radicals formed	enthalpy of homolysis (kcal/mol)
C-O	[CH2]C=CC(=O)C(=C)C + hydroxyl radical, [OH]	76.2
C-H	C=C(C)C(=O)C=C[CH]O + hydrogen atom, [H]	77.0
C-H	[CH2]C(=C)C(=O)C=CCO + hydrogen atom, [H]	90.0
C-C	C=[C]C + O=[C]C=CCO	92.8
C-C	C=C(C)[C]=O + [CH]=CCO	95.7
C-C	[CH]=CC(=O)C(=C)C + [CH2]O	98.9
C-C	C=[C]C(=O)C=CCO + methyl radical, [CH3]	99.2
O-H	C=C(C)C(=O)C=CC[O] + hydrogen atom, [H]	105.3
C-H	C=C(C)C(=O)[C]=CCO + hydrogen atom, [H]	106.0
C-H	C=C(C)C(=O)C=[C]CO + hydrogen atom, [H]	106.5
C-H	[CH]=C(C)C(=O)C=CCO + hydrogen atom, [H]	110.3

### C=C(C)C(O)C=CC(=O)F

bond	radicals formed	enthalpy of homolysis (kcal/mol)
C-H	C=C(C)[C](O)C=CC(=O)F + hydrogen atom, [H]	69.6
C-C	C=[C]C + O=C(F)C=C[CH]O	70.9
C-O	C=C(C)[CH]C=CC(=O)F + hydroxyl radical, [OH]	72.2
C-C	C=C(C)[CH]O + [CH]=CC(=O)F	86.3
C-H	[CH2]C(=C)C(O)C=CC(=O)F + hydrogen atom, [H]	89.2
C-C	C=[C]C(O)C=CC(=O)F + methyl radical, [CH3]	102.2
O-H	C=C(C)C([O])C=CC(=O)F + hydrogen atom, [H]	107.7
C-C	[CH]=CC(O)C(=C)C + O=[C]F	109.7
C-H	C=C(C)C(O)[C]=CC(=O)F + hydrogen atom, [H]	110.5
C-H	[CH]=C(C)C(O)C=CC(=O)F + hydrogen atom, [H]	112.2
C-H	C=C(C)C(O)C=[C]C(=O)F + hydrogen atom, [H]	114.0
C-F	C=C(C)C(O)C=C[C]=O + fluorine atom, [F]	121.1